## Bond lengths and angles, calculated (isolated molecules, atoms numbered as in the SMILES, hydrogens last)

### CSC[C@H](C#N)NC(C)=O

bond: length (Å)
- C1-S2: 1.805
- S2-C3: 1.805
- C3-C4: 1.534
- C4-C5: 1.470
- C5#N6: 1.156
- C4-N7: 1.444
- N7-C8: 1.369
- C8-C9: 1.505
- C8=O10: 1.217

angle: value (degrees)
- C1-S2-C3: 101.1
- S2-C3-C4: 114.3
- C3-C4-C5: 111.6
- C3-C4-N7: 112.4
- C5-C4-N7: 109.5
- C4-C5-N6: 178.4
- C4-N7-C8: 119.2
- N7-C8-C9: 115.2
- N7-C8-O10: 121.8
- C9-C8-O10: 123.0

### CSC[C@H](C#N)Oc1ccccc1

bond: length (Å)
- C1-S2: 1.804
- S2-C3: 1.803
- C3-C4: 1.524
- C4-C5: 1.479
- C5#N6: 1.156
- C4-O7: 1.410
- O7-C8: 1.374
- C8:C9: 1.393
- C9:C10: 1.385
- C10:C11: 1.394
- C11:C12: 1.386
- C12:C13: 1.395
- C13:C8: 1.389

angle: value (degrees)
- C1-S2-C3: 101.3
- S2-C3-C4: 113.3
- C3-C4-C5: 111.2
- C3-C4-O7: 106.7
- C5-C4-O7: 110.9
- C4-C5-N6: 178.8
- C4-O7-C8: 118.2
- O7-C8-C9: 114.9
- O7-C8-C13: 124.5
- C9-C8-C13: 120.6
- C8-C9-C10: 119.7
- C9-C10-C11: 120.4
- C10-C11-C12: 119.4
- C11-C12-C13: 120.9

### CSC[C@H](C#N)SC

bond: length (Å)
- C1-S2: 1.804
- S2-C3: 1.804
- C3-C4: 1.529
- C4-C5: 1.463
- C5#N6: 1.157
- C4-S7: 1.819
- S7-C8: 1.800

angle: value (degrees)
- C1-S2-C3: 101.2
- S2-C3-C4: 113.9
- C3-C4-C5: 112.2
- C3-C4-S7: 108.3
- C5-C4-S7: 110.1
- C4-C5-N6: 177.9
- C4-S7-C8: 99.4

### CSC[C@H](C#N)c1ccc(C(F)(F)F)cc1

bond: length (Å)
- C1-S2: 1.804
- S2-C3: 1.803
- C3-C4: 1.545
- C4-C5: 1.468
- C5#N6: 1.156
- C4-C7: 1.511
- C7:C8: 1.392
- C8:C9: 1.389
- C9:C10: 1.390
- C10-C11: 1.500
- C11-F12: 1.336
- C11-F13: 1.336
- C11-F14: 1.342
- C10:C15: 1.391
- C15:C16: 1.388
- C16:C7: 1.394

angle: value (degrees)
- C1-S2-C3: 101.4
- S2-C3-C4: 114.2
- C3-C4-C5: 108.4
- C3-C4-C7: 112.2
- C5-C4-C7: 111.3
- C4-C5-N6: 177.4
- C4-C7-C8: 119.7
- C4-C7-C16: 120.6
- C8-C7-C16: 119.5
- C7-C8-C9: 120.4
- C8-C9-C10: 119.6
- C9-C10-C11: 119.7
- C9-C10-C15: 120.5
- C11-C10-C15: 119.8

### C[Si](C)(C)[C@H](C#N)CCC#N

bond: length (Å)
- C1-Si2: 1.864
- Si2-C3: 1.859
- Si2-C4: 1.862
- Si2-C5: 1.911
- C5-C6: 1.457
- C6#N7: 1.158
- C5-C8: 1.535
- C8-C9: 1.532
- C9-C10: 1.463
- C10#N11: 1.156

angle: value (degrees)
- C1-Si2-C3: 111.2
- C1-Si2-C4: 111.3
- C1-Si2-C5: 107.2
- C3-Si2-C4: 111.3
- C3-Si2-C5: 107.5
- C4-Si2-C5: 108.1
- Si2-C5-C6: 109.1
- Si2-C5-C8: 113.4
- C6-C5-C8: 110.3
- C5-C6-N7: 177.1
- C5-C8-C9: 113.0
- C8-C9-C10: 111.0
- C9-C10-N11: 177.1

### C[Si](C)(C)[C@H](C#N)CS

bond: length (Å)
- C1-Si2: 1.865
- Si2-C3: 1.862
- Si2-C4: 1.860
- Si2-C5: 1.914
- C5-C6: 1.456
- C6#N7: 1.158
- C5-C8: 1.532
- C8-S9: 1.814

angle: value (degrees)
- C1-Si2-C3: 111.2
- C1-Si2-C4: 111.2
- C1-Si2-C5: 107.3
- C3-Si2-C4: 111.2
- C3-Si2-C5: 108.3
- C4-Si2-C5: 107.5
- Si2-C5-C6: 108.6
- Si2-C5-C8: 113.0
- C6-C5-C8: 110.6
- C5-C6-N7: 177.0
- C5-C8-S9: 114.5